Conformers of C1CCOCOCC1, computed (isolated molecules, atoms numbered as in the SMILES, hydrogens last, machine-learned potential, ±0.4 kJ/mol):

conformer: shape | energy above the lowest (kJ/mol)
1: differs in other angles | 0.00
2: differs in other angles | 4.83
3: differs in other angles | 13.28
4: differs in other angles | 19.62